# Reaction enthalpies from bond strengths, computed (isolated molecules, 298.15 K, bond dissociation enthalpies in kJ/mol, from a machine-learned potential, ±2 kJ/mol)

O=C(C[SiH3])CCO + CCl (chloromethane) -> CC(=O)CCO + [SiH3]CCl
Broken: C-C in O=C(C[SiH3])CCO 352.3, C-Cl in CCl (chloromethane) 349.7
Formed: C-C in CC(=O)CCO 358.6, C-Cl in [SiH3]CCl 334.8
ΔH = 702.0 - 693.4 = 8.6 kJ/mol

O=C(C=NO)c1cnc2nnsc2c1 + [H][H] (hydrogen) -> c1cnc2nnsc2c1 + O=CC=NO
Broken: C-C in O=C(C=NO)c1cnc2nnsc2c1 413.2, H-H in [H][H] (hydrogen) 435.4
Formed: C-H in c1cnc2nnsc2c1 477.3, C-H in O=CC=NO 386.9
ΔH = 848.6 - 864.2 = -15.6 kJ/mol